Computed bond strengths (isolated molecules, 298.15 K, ±0.4 kcal/mol)

CC1C=C1F

bond	radicals formed	bond dissociation enthalpy (kcal/mol)
C-F	CC1[C]=C1 + fluorine atom ([F])	115.6
C-H	CC1[C]=C1F + hydrogen atom ([H])	111.7
C-H	[CH2]C1C=C1F + hydrogen atom ([H])	97.8
C-H	C[C]1C=C1F + hydrogen atom ([H])	97.0
C-C	methyl radical ([CH3]) + FC1=C[CH]1	84.0

Cc1cc(CO)on1

bond	radicals formed	bond dissociation enthalpy (kcal/mol)
C-H	Cc1[c]c(CO)on1 + hydrogen atom ([H])	121.1
C-C	methyl radical ([CH3]) + OCc1c[c]no1	110.1
C-C	Cc1c[c]on1 + [CH2]O	106.1
O-H	Cc1cc(C[O])on1 + hydrogen atom ([H])	105.9
C-H	[CH2]c1cc(CO)on1 + hydrogen atom ([H])	93.5
C-H	Cc1cc([CH]O)on1 + hydrogen atom ([H])	81.5
C-O	[CH2]c1cc(C)no1 + hydroxyl radical ([OH])	79.9

C#CCC(=O)ON=C

bond	radicals formed	bond dissociation enthalpy (kcal/mol)
C-H	[C]#CCC(=O)ON=C + hydrogen atom ([H])	133.7
C-C	[C]#C + [CH2]C(=O)ON=C	118.5
C-H	[CH]=NOC(=O)CC#C + hydrogen atom ([H])	104.9
C-H	C#C[CH]C(=O)ON=C + hydrogen atom ([H])	85.7
C-C	C#C[CH2] + C=NO[C]=O	77.3
C-O	C#CC[C]=O + C=N[O]	71.5
N-O	C#CCC([O])=O + C=[N]	49.6

COC=COC

bond	radicals formed	bond dissociation enthalpy (kcal/mol)
C-H	CO[C]=COC + hydrogen atom ([H])	107.4
C-H	[CH2]OC=COC + hydrogen atom ([H])	97.4
C-O	methoxy radical (C[O]) + [CH]=COC	95.3
C-O	methyl radical ([CH3]) + COC=C[O]	52.7

O=C(O)CSCF

bond	radicals formed	bond dissociation enthalpy (kcal/mol)
O-H	[O]C(=O)CSCF + hydrogen atom ([H])	109.7
C-O	O=[C]CSCF + hydroxyl radical ([OH])	109.3
C-F	[CH2]SCC(=O)O + fluorine atom ([F])	105.4
C-H	O=C(O)CS[CH]F + hydrogen atom ([H])	97.4
C-H	O=C(O)[CH]SCF + hydrogen atom ([H])	88.5
C-C	O=[C]O + [CH2]SCF	85.1
C-S	O=C(O)C[S] + [CH2]F	76.7
C-S	[CH2]C(=O)O + FC[S]	68.6

C=CC1CC(N)OC1=O

bond	radicals formed	bond dissociation enthalpy (kcal/mol)
C-H	[CH]=CC1CC(N)OC1=O + hydrogen atom ([H])	111.4
C-H	C=[C]C1CC(N)OC1=O + hydrogen atom ([H])	108.7
N-H	C=CC1CC([NH])OC1=O + hydrogen atom ([H])	104.1
C-H	C=CC1[CH]C(N)OC1=O + hydrogen atom ([H])	100.3
C-H	C=CC1C[C](N)OC1=O + hydrogen atom ([H])	96.5
C-C	vinyl radical ([CH]=C) + NC1C[CH]C(=O)O1	95.3
C-N	C=CC1C[CH]OC1=O + amino radical ([NH2])	92.0
C-H	C=C[C]1CC(N)OC1=O + hydrogen atom ([H])	80.0

CS(=O)[SiH2]CCF

bond	radicals formed	bond dissociation enthalpy (kcal/mol)
C-F	[CH2]C[SiH2]S(C)=O + fluorine atom ([F])	111.3
C-H	CS(=O)[SiH2]C[CH]F + hydrogen atom ([H])	98.7
C-H	[CH2]S(=O)[SiH2]CCF + hydrogen atom ([H])	97.9
C-H	CS(=O)[SiH2][CH]CF + hydrogen atom ([H])	97.6
Si-H	CS(=O)[SiH]CCF + hydrogen atom ([H])	90.5
C-C	[CH2][SiH2]S(C)=O + [CH2]F	89.9
C-Si	CS(=O)[SiH2] + [CH2]CF	87.8
S-Si	C[S]=O + FCC[SiH2]	52.5
C-S	methyl radical ([CH3]) + O=[S][SiH2]CCF	52.0